**Geometry and vibrations, computed (isolated molecules, Å, at the energy minimum)**

**CS[C@@H]1CCC(=O)[C@@H](Br)C1, C7H11BrOS**

Harmonic vibrations (cm^-1): 49, 68, 83, 130, 162, 187, 202, 252, 293, 342, 409, 433, 482, 507, 667, 693, 742, 762, 803, 887, 898, 952, 972, 977, 1002, 1036, 1076, 1125, 1149, 1178, 1214, 1244, 1274, 1280, 1299, 1337, 1360, 1365, 1382, 1386, 1475, 1475, 1478, 1491, 1505, 1775, 3027, 3031, 3045, 3049, 3053, 3100, 3102, 3127, 3133, 3140, 3148
Zero-point energy: 107.0 kcal/mol
Entropy at 298.15 K (vibrations below 60 cm^-1 counted as 60): 444.2 J/(mol K)
Rotational constants (GHz): 1.133, 0.546, 0.414

21
CS[C@@H]1CCC(=O)[C@@H](Br)C1 C7H11BrOS
H -1.7236 -2.8575 0.3338
H -2.0083 -3.4716 -1.3022
Br 1.5365 -0.2445 2.4360
H -0.6574 1.5594 -1.3802
H 2.8147 0.2787 0.3860
C 0.9037 -0.4672 -0.3610
H -0.8944 -0.5322 0.8236
H 1.1768 -0.1835 -1.3822
C -1.3838 -2.8174 -0.6990
C -0.5895 -0.2183 -0.1779
S -1.5828 -1.1564 -1.3657
O 2.2026 2.6915 0.3914
C 1.7522 0.3684 0.5864
C 1.3616 1.8363 0.5447
H -1.9732 1.4334 -0.2230
H -0.3540 -3.1598 -0.7657
H 1.1508 -1.5209 -0.2372
H -0.4421 1.8898 1.6520
H -0.2684 3.1855 0.4611
C -0.9057 1.2631 -0.3573
C -0.1158 2.1232 0.6362

**CP(C)c1ncnnc1B(O)O, C5H9BN3O2P**

Harmonic vibrations (cm^-1): 41, 79, 96, 141, 152, 176, 200, 215, 246, 267, 289, 320, 365, 409, 473, 522, 563, 579, 676, 683, 695, 726, 734, 824, 832, 840, 889, 923, 974, 978, 1011, 1040, 1077, 1116, 1152, 1237, 1264, 1314, 1332, 1394, 1432, 1461, 1464, 1470, 1479, 1486, 1524, 1553, 3038, 3040, 3121, 3127, 3147, 3163, 3201, 3743, 3850
Zero-point energy: 97.4 kcal/mol
Entropy at 298.15 K (vibrations below 60 cm^-1 counted as 60): 461.0 J/(mol K)
Rotational constants (GHz): 1.035, 0.785, 0.477

21
CP(C)c1ncnnc1B(O)O C5H9BN3O2P
C 1.2797 -2.3478 0.9116
N 1.2424 -1.0203 1.0537
N -0.6485 -2.4950 -0.2594
O -2.9693 -1.6403 -1.3349
O -2.4994 0.6141 -0.8370
H -0.4704 1.7037 -1.6346
C 1.7428 1.7496 1.4198
C -0.7867 -1.1672 -0.1629
H 2.5400 1.3261 0.8113
H -2.5568 -2.5079 -1.2295
H 1.8116 1.3360 2.4228
N 0.4028 -3.1107 0.2723
H 0.4906 3.0443 -1.0122
H 1.8625 2.8315 1.4816
P 0.0835 1.4261 0.7211
C 0.2051 -0.3972 0.4956
H 2.1151 -2.8688 1.3585
C 0.3831 1.9599 -1.0140
H -3.3656 0.7453 -1.2302
H 1.2915 1.5156 -1.4204
B -2.1536 -0.6971 -0.8134

**CC(C)(C)[C@@H](O)/C=C/F, C7H13FO**

Harmonic vibrations (cm^-1): 59, 76, 184, 200, 223, 255, 264, 270, 298, 309, 327, 353, 390, 416, 500, 553, 597, 775, 853, 922, 950, 955, 957, 965, 1031, 1037, 1076, 1131, 1152, 1210, 1246, 1264, 1278, 1321, 1335, 1378, 1399, 1402, 1413, 1436, 1486, 1493, 1496, 1511, 1512, 1529, 1722, 2980, 3027, 3031, 3037, 3098, 3102, 3105, 3114, 3127, 3134, 3192, 3208, 3841
Zero-point energy: 119.4 kcal/mol
Entropy at 298.15 K (vibrations below 60 cm^-1 counted as 60): 419.3 J/(mol K)
Rotational constants (GHz): 2.601, 0.915, 0.819

22
CC(C)(C)[C@@H](O)/C=C/F C7H13FO
C -1.5274 1.8834 1.4911
H 1.4835 -0.3064 -2.1526
O -0.4655 1.1473 -1.6581
H 0.0136 -0.8881 1.8571
H -0.8147 -1.3785 -1.7526
C -0.4680 -1.6085 -0.7468
H 2.2514 -1.4592 -1.0517
H -0.7549 2.5789 1.7873
H 0.5609 1.5807 0.0877
H -1.3354 -1.7200 -0.0956
H 1.4127 -1.7792 1.2531
C 0.8839 -0.8273 1.2042
H 2.4260 0.2757 -0.7773
C -1.4223 0.9798 0.5286
F -2.6443 2.0171 2.2219
C -0.1757 0.8594 -0.2904
H 0.0479 -2.5689 -0.7718
H -2.2630 0.3375 0.3016
C 0.4834 -0.5283 -0.2377
C 1.7355 -0.5003 -1.1127
H 1.5480 -0.0542 1.5960
H -0.9755 1.9592 -1.6815

**CC(C)(C)[C@@H](O)/C=C\F, C7H13FO**

Harmonic vibrations (cm^-1): 34, 64, 175, 207, 216, 247, 261, 282, 284, 300, 349, 371, 394, 460, 552, 563, 670, 780, 809, 921, 939, 955, 956, 965, 1001, 1033, 1044, 1090, 1136, 1206, 1242, 1261, 1279, 1322, 1354, 1395, 1401, 1404, 1429, 1438, 1486, 1494, 1497, 1511, 1512, 1530, 1719, 3028, 3029, 3031, 3037, 3099, 3104, 3106, 3113, 3127, 3134, 3193, 3229, 3845
Zero-point energy: 119.5 kcal/mol
Entropy at 298.15 K (vibrations below 60 cm^-1 counted as 60): 418.6 J/(mol K)
Rotational constants (GHz): 2.339, 1.077, 0.967

22
CC(C)(C)[C@@H](O)/C=C\F C7H13FO
H -2.6709 -0.0598 0.0697
C -0.4704 -0.5334 -1.5227
H -1.5951 -1.1971 0.8736
H 2.5241 -2.6925 0.8443
H 1.5183 0.7059 -0.2120
H 0.5804 -1.5019 1.7271
H 0.3606 -0.2173 -2.1555
H -1.7900 0.4392 1.5187
F 3.0049 -1.2490 -0.4802
C -0.5858 0.3483 -0.2823
C 1.1606 -1.0420 0.9388
H -1.7967 1.8332 -1.2767
H 1.4679 1.1744 2.0698
C -0.8649 1.7876 -0.7120
H -0.0637 2.1622 -1.3515
H -1.3863 -0.4655 -2.1104
C -1.7248 -0.1483 0.6047
H -0.9482 2.4442 0.1509
C 2.2081 -1.7216 0.4948
C 0.7541 0.3217 0.4702
O 0.6335 1.1905 1.5975
H -0.3159 -1.5788 -1.2569

**O=Cc1cc(C(=O)O)[nH]n1, C5H4N2O3**

Harmonic vibrations (cm^-1): 74, 120, 130, 160, 222, 309, 387, 512, 528, 568, 622, 656, 700, 712, 783, 790, 869, 1003, 1016, 1027, 1128, 1184, 1217, 1300, 1354, 1406, 1453, 1488, 1499, 1601, 1759, 1800, 2981, 3291, 3646, 3774
Zero-point energy: 60.1 kcal/mol
Entropy at 298.15 K (vibrations below 60 cm^-1 counted as 60): 382.8 J/(mol K)
Rotational constants (GHz): 3.616, 0.771, 0.636

14
O=Cc1cc(C(=O)O)[nH]n1 C5H4N2O3
C 0.2523 1.9511 -2.1176
C -0.1022 -1.3360 1.7327
O 0.7544 2.9930 -1.7630
H -0.0717 1.7813 -3.1558
H -0.9924 -2.0317 -0.7191
C 0.3251 0.7129 0.1620
H 0.3797 -1.2551 3.5279
O -0.5339 -2.4600 1.8034
N -0.6028 -1.1075 -0.6376
O 0.4236 -0.6649 2.7649
C -0.0986 -0.5535 0.4949
C 0.0265 0.8205 -1.2094
N -0.5391 -0.2981 -1.6832
H 0.7791 1.4479 0.7999

**CC(=O)N[C@H]1C=C[C@@H](Br)C=C1, C8H10BrNO**

Harmonic vibrations (cm^-1): 20, 29, 48, 90, 127, 198, 238, 258, 326, 380, 468, 488, 498, 546, 575, 619, 639, 698, 762, 806, 888, 918, 969, 987, 1001, 1006, 1016, 1037, 1060, 1123, 1131, 1167, 1185, 1220, 1260, 1339, 1364, 1388, 1406, 1420, 1443, 1479, 1494, 1532, 1682, 1726, 1747, 3058, 3059, 3107, 3139, 3156, 3173, 3176, 3194, 3196, 3629
Zero-point energy: 105.3 kcal/mol
Entropy at 298.15 K (vibrations below 60 cm^-1 counted as 60): 451.0 J/(mol K)
Rotational constants (GHz): 1.850, 0.338, 0.323

21
CC(=O)N[C@H]1C=C[C@@H](Br)C=C1 C8H10BrNO
C 0.2156 0.6370 -0.4043
H 0.2826 -0.0701 -2.4891
H -3.4987 1.0295 -1.1831
Br -3.7111 -1.2773 -0.3849
H 0.7106 -1.3376 0.1877
C 2.2130 -0.0999 0.8228
C -2.7047 0.3872 -0.8115
N 1.0908 -0.4097 0.1121
H -0.4067 1.4158 1.5575
C -0.8008 1.0308 0.6258
H -2.1119 -0.2771 -2.8191
C -1.7167 0.0646 -1.8722
H 0.8779 1.4852 -0.5907
H 3.9902 -1.1767 1.2472
C -2.1162 0.9082 0.4480
C 2.9273 -1.2699 1.4511
H 2.7872 -1.2190 2.5293
H 2.5682 -2.2310 1.0905
C -0.4013 0.1801 -1.6883
H -2.8079 1.1851 1.2319
O 2.6127 1.0448 0.9393